Conformers of C[C@](N)(CO)C1CC1, calculated (gas phase, atoms numbered as in the SMILES, hydrogens last, ±0.4 kJ/mol)

conformer: shape | ΔE (kJ/mol)
1: C1-C2-N3-H12 48°; C1-C2-C4-O5 61°; C2-C4-O5-H16 41°; C1-C2-C6-C7 -83°; hydrogen bond O5-H···N3 2.21 Å | 0.00
2: C1-C2-N3-H12 -39°; C1-C2-C4-O5 176°; C2-C4-O5-H16 57°; C1-C2-C6-C7 -149° | 1.36
3: C1-C2-N3-H12 168°; C1-C2-C4-O5 62°; C2-C4-O5-H16 40°; C1-C2-C6-C7 -32°; hydrogen bond O5-H···N3 2.18 Å | 1.79
4: C1-C2-N3-H12 70°; C1-C2-C4-O5 178°; C2-C4-O5-H16 60°; C1-C2-C6-C7 -154° | 5.15
5: C1-C2-N3-H12 -74°; C1-C2-C4-O5 61°; C2-C4-O5-H16 170°; C1-C2-C6-C7 -92° | 5.69